Conformers (computed, isolated molecules, atoms numbered as in the SMILES, hydrogens last, from a machine-learned potential, ±0.4 kJ/mol)

**C#C[C@]12C[C@H](N(C)COCC)C[C@@H]1[C@H](NC)C[C@@H]2O**

conformer,shape,relative energy (kJ/mol)
1,C4-C5-N6-C7 166°; C5-N6-C8-O9 -74°; N6-C8-O9-C10 -178°; C8-O9-C10-C11 -175°; C13-C14-N15-C16 76°,0.0
2,C4-C5-N6-C7 -52°; C5-N6-C8-O9 -68°; N6-C8-O9-C10 -180°; C8-O9-C10-C11 179°; C13-C14-N15-C16 173°,6.4
3,C4-C5-N6-C7 69°; C5-N6-C8-O9 -60°; N6-C8-O9-C10 180°; C8-O9-C10-C11 -179°; C13-C14-N15-C16 84°,7.5
4,C4-C5-N6-C7 -58°; C5-N6-C8-O9 161°; N6-C8-O9-C10 -69°; C8-O9-C10-C11 -82°; C13-C14-N15-C16 173°,15.2
5,C4-C5-N6-C7 66°; C5-N6-C8-O9 167°; N6-C8-O9-C10 -67°; C8-O9-C10-C11 -76°; C13-C14-N15-C16 173°,15.5

**C#C[C@]12C[C@H](N(C)COCC)C[C@@H]1[C@@H](NC)C[C@@H]2O**

conformer,shape,relative energy (kJ/mol)
1,C4-C5-N6-C7 -70°; C5-N6-C8-O9 69°; N6-C8-O9-C10 178°; C8-O9-C10-C11 -178°; C13-C14-N15-C16 -75°,0.0
2,C4-C5-N6-C7 167°; C5-N6-C8-O9 -74°; N6-C8-O9-C10 -177°; C8-O9-C10-C11 -174°; C13-C14-N15-C16 -174°,1.0
3,C4-C5-N6-C7 -53°; C5-N6-C8-O9 -69°; N6-C8-O9-C10 -173°; C8-O9-C10-C11 -77°; C13-C14-N15-C16 -173°,5.7
4,C4-C5-N6-C7 -57°; C5-N6-C8-O9 162°; N6-C8-O9-C10 -67°; C8-O9-C10-C11 -179°; C13-C14-N15-C16 -178°,6.8
5,C4-C5-N6-C7 68°; C5-N6-C8-O9 -59°; N6-C8-O9-C10 -112°; C8-O9-C10-C11 177°; C13-C14-N15-C16 -173°,7.4

**O/N=C/[C@]12CCSCN[C@H]1CCN2**

conformer,shape,relative energy (kJ/mol)
1,H14-O1-N2-C3 179°; N2-C3-C4-C5 129°,0.0
2,H14-O1-N2-C3 179°; N2-C3-C4-C5 -105°,2.3
3,H14-O1-N2-C3 180°; N2-C3-C4-C5 109°,11.2
4,H14-O1-N2-C3 -179°; N2-C3-C4-C5 -127°; hydrogen bond N13-H···N2 2.14 Å,15.3